Proton affinities of C1CC2CCOC2O1, computed (gas phase, 298.15 K, machine-learned potential, ±0.02 eV)

ion formed	atom	proton affinity (eV)
C1CC2CC[OH+]C2O1	O	8.712